# Bond strengths (computed, isolated molecules, 298.15 K, ±0.5 kcal/mol)

## C=Cc1cccc(S(=O)(=O)NCCN)c1

bond	radicals formed	bond dissociation enthalpy (kcal/mol)
N-S	C=Cc1cccc([S](=O)=O)c1 + [NH]CCN	75.6
C-C	[CH2]NS(=O)(=O)c1cccc(C=C)c1 + [CH2]N	80.5
C-S	C=Cc1c[c]ccc1 + NCCN[S](=O)=O	85.0
C-N	[CH2]CNS(=O)(=O)c1cccc(C=C)c1 + [NH2]	88.5
C-H	C=Cc1cccc(S(=O)(=O)NC[CH]N)c1 + [H]	92.5
C-H	C=Cc1cccc(S(=O)(=O)N[CH]CN)c1 + [H]	94.1
C-N	C=Cc1cccc(S([NH])(=O)=O)c1 + [CH2]CN	94.8
N-H	C=Cc1cccc(S(=O)(=O)NCC[NH])c1 + [H]	100.6
N-H	C=Cc1cccc(S(=O)(=O)[N]CCN)c1 + [H]	103.0
C-H	C=[C]c1cccc(S(=O)(=O)NCCN)c1 + [H]	103.6
C-H	[CH]=Cc1cccc(S(=O)(=O)NCCN)c1 + [H]	111.2
C-H	C=Cc1[c]ccc(S(=O)(=O)NCCN)c1 + [H]	112.7
C-H	C=Cc1c[c]cc(S(=O)(=O)NCCN)c1 + [H]	113.1
C-H	C=Cc1[c]c(S(=O)(=O)NCCN)ccc1 + [H]	113.6
C-H	C=Cc1cc[c]c(S(=O)(=O)NCCN)c1 + [H]	114.6
C-C	[CH]=C + NCCNS(=O)(=O)c1c[c]ccc1	116.3

## CC(=O)c1ncccc1C(C)C

bond	radicals formed	bond dissociation enthalpy (kcal/mol)
C-C	C[CH]c1cccnc1C(C)=O + [CH3]	76.1
C-C	[CH3] + CC(C)c1cccnc1[C]=O	86.7
C-H	C[C](C)c1cccnc1C(C)=O + [H]	89.1
C-C	C[C]=O + CC(C)c1[c]nccc1	90.1
C-H	[CH2]C(=O)c1ncccc1C(C)C + [H]	95.6
C-C	CC(=O)c1[c]cccn1 + C[CH]C	100.4
C-H	[CH2]C(C)c1cccnc1C(C)=O + [H]	101.1
C-H	CC(=O)c1n[c]ccc1C(C)C + [H]	107.5
C-H	CC(=O)c1ncc[c]c1C(C)C + [H]	110.9
C-H	CC(=O)c1nc[c]cc1C(C)C + [H]	113.0

## CC(C)C1CCCCC1

bond	radicals formed	bond dissociation enthalpy (kcal/mol)
C-C	C[CH]C + [CH]1CCCCC1	85.3
C-C	[CH3] + C[CH]C1CCCCC1	86.8
C-H	C[C](C)C1CCCCC1 + [H]	96.2
C-H	CC(C)[C]1CCCCC1 + [H]	96.8
C-H	CC(C)C1[CH]CCCC1 + [H]	98.6
C-H	CC(C)C1C[CH]CCC1 + [H]	98.7
C-H	CC(C)C1CC[CH]CC1 + [H]	99.0
C-H	[CH2]C(C)C1CCCCC1 + [H]	101.1